# Computed conformers (isolated molecules, atoms numbered as in the SMILES, hydrogens last, machine-learned potential, ±0.4 kJ/mol)

## NS(=O)(=O)[C@@H]1SC[C@@H]2CC[C@@H]21

conformer: shape | energy above the lowest (kJ/mol)
1: H12-N1-S2-O3 118°; N1-S2-C5-S6 -65° | 0.0
2: H12-N1-S2-O3 -51°; N1-S2-C5-S6 -62° | 1.1
3: H12-N1-S2-O3 -55°; N1-S2-C5-S6 -54° | 1.4
4: H12-N1-S2-O3 -128°; N1-S2-C5-S6 -173° | 13.0

## NS(=O)(=O)[C@@H]1SC[C@@H]2CC[C@H]21

1: H12-N1-S2-O3 -9°; N1-S2-C5-S6 -52° | 0.0
2: H12-N1-S2-O3 -114°; N1-S2-C5-S6 60° | 0.4
3: H12-N1-S2-O3 178°; N1-S2-C5-S6 -48° | 1.8
4: H12-N1-S2-O3 -171°; N1-S2-C5-S6 56° | 2.2
5: H12-N1-S2-O3 -4°; N1-S2-C5-S6 -175° | 4.5

## NS(=O)(=O)[C@@H]1SC[C@H]2CC[C@@H]21

1: H12-N1-S2-O3 175°; N1-S2-C5-S6 -50° | 0.0
2: H12-N1-S2-O3 130°; N1-S2-C5-S6 -174° | 4.8
3: H12-N1-S2-O3 24°; N1-S2-C5-S6 58° | 7.5
4: H12-N1-S2-O3 -173°; N1-S2-C5-S6 53° | 11.3

## NS(=O)(=O)[C@@H]1SC[C@H]2CC[C@H]21

1: H12-N1-S2-O3 173°; N1-S2-C5-S6 -54° | 0.0
2: H12-N1-S2-O3 -23°; N1-S2-C5-S6 -58° | 0.3
3: H12-N1-S2-O3 -4°; N1-S2-C5-S6 -177° | 6.7
4: H12-N1-S2-O3 -114°; N1-S2-C5-S6 55° | 8.2

## CC/C(=C\c1ncccc1C)C[Si](C)(C)c1cnnnc1CC

1: C1-C2-C3-C4 -94°; C3-C4-C5-N6 22°; C2-C3-C12-Si13 93°; C3-C12-Si13-C14 64°; C12-Si13-C16-C17 113° | 0.0
2: C1-C2-C3-C4 101°; C3-C4-C5-N6 -34°; C2-C3-C12-Si13 -174°; C3-C12-Si13-C14 167°; C12-Si13-C16-C17 -137° | 3.0
3: C1-C2-C3-C4 63°; C3-C4-C5-N6 28°; C2-C3-C12-Si13 77°; C3-C12-Si13-C14 167°; C12-Si13-C16-C17 -114° | 3.9
4: C1-C2-C3-C4 -115°; C3-C4-C5-N6 120°; C2-C3-C12-Si13 94°; C3-C12-Si13-C14 -170°; C12-Si13-C16-C17 116° | 4.6
5: C1-C2-C3-C4 135°; C3-C4-C5-N6 37°; C2-C3-C12-Si13 -71°; C3-C12-Si13-C14 83°; C12-Si13-C16-C17 114° | 6.3

## C/C(C=O)=N/O

1: C1-C2-C3-O4 0°; C2-N5-O6-H11 -179° | 0.0
2: C1-C2-C3-O4 -180°; C2-N5-O6-H11 0°; hydrogen bond O6-H···O4 1.72 Å | 8.2